**Bonds broken and formed (calculated, isolated molecules, 298.15 K, bond dissociation enthalpies in kJ/mol, from a machine-learned potential, ±2 kJ/mol)**

COCNC(=O)OCOC(C)=O + OO → CC(=O)OO + COCNC(=O)OCO: ΔH -28.5 kJ/mol
  broken: O-C in COCNC(=O)OCOC(C)=O 377.9, O-O in OO 209.5
  formed: O-O in CC(=O)OO 191.6, C-O in COCNC(=O)OCO 424.3

COCOC(=O)NCC(C)C + O → CC(C)CNO + COCOC=O: ΔH 249.9 kJ/mol
  broken: N-C in COCOC(=O)NCC(C)C 423.1, O-H in O 496.4
  formed: N-O in CC(C)CNO 262.2, C-H in COCOC=O 407.4

COCOC(=O)NCC(N)=O + C → CN + COCOC(=O)NCC=O: ΔH 128.8 kJ/mol
  broken: N-C in COCOC(=O)NCC(N)=O 426.6, C-H in C 438.0
  formed: N-C in CN 352.4, C-H in COCOC(=O)NCC=O 383.4

COCOC(=O)NCC=O + F → O=CCNC(=O)OCF + CO: ΔH 26.7 kJ/mol
  broken: C-O in COCOC(=O)NCC=O 373.4, F-H in F 570.3
  formed: C-F in O=CCNC(=O)OCF 478.9, O-H in CO 438.1